**Calculated enthalpies of isomers (isolated molecules, 298.15 K)**

C5H8F3NO3S (±2 kJ/mol):

isomer: relative enthalpy (kJ/mol)
CS(=O)(=O)CC(=O)NCC(F)(F)F: 0.0
C[S@](=O)CC(=O)NCOC(F)(F)F: 49.0

C9H12O4 (±2 kJ/mol):

C=C(C)[C@H]1C(=O)OC[C@@H]1CC(=O)O: 0.0
C=C(C)[C@H]1COC(=O)[C@@H]1C(=O)OC: 54.9
COC(=O)[C@H]1COC(=O)[C@@H]1C1CC1: 86.8
C=CC(C=C)OC(=O)CC(=O)OC: 135.0

C11H16N4O2S (±1.2 kJ/mol):

CCC(C)(C)c1cc(/C=C(\C#N)S(N)(=O)=O)n[nH]1: 0.0
CCC(C)(C)c1cc(/C=C(/C#N)S(N)(=O)=O)n[nH]1: 18.0

C11H12O2S (±1 kJ/mol):

O=C(/C=C/[C@H](O)S)Cc1ccccc1: 0.0
O=C(/C=C\[C@H](O)S)Cc1ccccc1: 4.8

C8H15NO2 (±0.9 kJ/mol):

O[C@H]1CC[C@@H]2CCCO[C@H]2N1: 0.0
O[C@H]1CC[C@H]2CCCO[C@@H]2N1: 1.1
O[C@H]1CC[C@@H]2CCCO[C@@H]2N1: 18.0
O[C@H]1CC[C@H]2CCCO[C@H]2N1: 21.2

C15H21N5O (±4 kJ/mol):

O=C(N[C@H]1CC[C@H]2CCN[C@]23CCN[C@H]13)c1ccnnc1: 0.0
CN(C)[C@H]1CCC[C@H]([C@H](O)c2cnnc3cncnc23)C1: 74.3
Cc1ccccc1Oc1nnnn1[C@H](C)C1CCNCC1: 89.6
CCO[C@H]1[C@H]2NCN[C@H]2C[C@H]1C#Cc1ncc(CC)nn1: 276.8

C7H13NOS2 (±0.9 kJ/mol):

C1C[C@H]2NCSC[C@@H]2SCO1: 0.0
C1C[C@H]2NCSC[C@H]2SCO1: 13.4

C11H7NO2 (±3 kJ/mol):

N#CCc1cc(=O)c2ccccc2o1: 0.0
O=C1C=CC(=O)C(c2ccncc2)=C1: 56.7
N#Cc1ccc(C=C=CC(=O)O)cc1: 68.6
N#Cc1ccc(CC#CC(=O)O)cc1: 106.4
C#CCOC(=O)c1cccc(C#N)c1: 138.5
N#Cc1ccc([C@H]2C=C2C(=O)O)cc1: 165.2
C#CC=C=Cc1ccc([N+](=O)[O-])cc1: 528.7
C#CC1=C[C@H]1c1ccc([N+](=O)[O-])cc1: 603.9